Distorted molecules: calculated positions (Å), displacements from the relaxed shape (Å), forces (kcal/mol/Å, ±0.2) and work on the way back, half of force times distance (kcal/mol); atoms in the order of the SMILES, hydrogens last

CC(=O)N/C=N/OC(=O)Cc1ccco1:

atom x y z dx dy dz Fx Fy Fz work
C1 1.550 2.803 4.187 0.079 0.013 -0.022 -159.9 -28.0 20.7 6.7
C2 0.539 2.132 3.207 -0.070 -0.107 0.100 436.4 -0.3 19.0 14.3
O3 -0.469 2.334 2.943 0.132 0.061 -0.165 -464.5 78.6 -30.6 25.7
N4 1.299 1.675 2.158 -0.021 -0.005 0.098 14.1 -65.8 -79.1 3.9
C5 0.631 1.160 0.937 -0.068 0.041 -0.032 413.9 9.5 -16.5 13.6
N6 1.482 0.603 0.011 0.055 -0.027 -0.033 -62.9 59.2 60.5 3.5
O7 0.662 0.211 -1.038 0.098 0.100 -0.087 -64.7 45.7 7.4 1.2
C8 1.309 -0.214 -2.181 0.062 0.246 -0.200 -206.0 -31.8 84.8 18.8
O9 2.351 -0.531 -1.982 -0.084 -0.010 0.096 255.8 -50.3 -40.4 12.4
C10 0.194 -0.906 -2.910 -0.064 0.066 0.102 70.1 55.7 -241.7 12.7
C11 -0.883 -1.643 -2.454 0.046 0.008 -0.017 -163.9 67.6 26.5 3.7
C12 -2.301 -1.375 -2.524 -0.044 0.007 -0.075 89.2 -112.4 66.0 4.8
C13 -2.875 -2.524 -1.683 0.009 -0.099 0.007 -157.1 152.3 -117.2 8.7
C14 -1.962 -3.272 -1.370 -0.077 -0.032 -0.090 199.1 -45.9 50.0 9.2
O15 -0.629 -2.612 -1.674 0.054 0.174 0.053 -29.4 -114.7 45.5 9.6
H16 0.913 3.189 4.946 0.082 0.076 -0.077 -9.1 2.0 28.4 1.4
H17 2.046 3.599 3.913 0.000 -0.041 0.071 59.0 83.8 -59.4 3.8
H18 2.098 2.079 4.538 -0.072 0.043 -0.029 77.3 -82.4 50.2 5.3
H19 2.294 1.693 2.232 -0.033 0.035 0.148 8.4 -9.5 -9.5 1.0
H20 -0.228 1.024 1.056 0.156 -0.106 0.082 -304.2 -36.6 19.2 21.0
H21 0.657 -1.726 -3.769 -0.161 -0.090 -0.101 -6.1 52.1 55.2 4.6
H22 -0.147 -0.027 -3.882 -0.069 0.092 -0.281 9.6 -57.1 70.9 12.9
H23 -2.741 -0.595 -2.966 -0.011 -0.050 -0.036 -38.8 59.2 -36.5 0.6
H24 -3.948 -2.787 -1.592 -0.016 -0.240 -0.109 21.5 11.8 2.2 1.7
H25 -1.910 -4.010 -0.660 -0.051 0.131 0.037 12.3 -42.6 24.5 2.7

Sum of the work: 203.9 kcal/mol. Energy above the relaxed shape: 215.9 kcal/mol

CC(=O)c1cccc(Cc2ccco2)c1:

atom x y z dx dy dz Fx Fy Fz work
C1 -3.255 -0.415 2.952 0.000 0.017 -0.055 10.0 14.8 87.5 2.3
C2 -1.864 -0.742 2.594 -0.014 0.000 0.038 58.1 -13.9 -50.2 1.4
O3 -0.963 -1.100 3.331 0.039 -0.012 -0.024 -25.4 5.8 13.0 0.7
C4 -1.477 -0.627 1.087 0.042 -0.013 -0.017 41.3 -33.0 117.2 -0.1
C5 -2.408 -0.273 0.269 0.062 -0.038 0.110 -111.5 38.0 -156.6 12.8
C6 -2.144 -0.197 -1.135 -0.030 -0.068 0.047 30.6 24.5 -65.0 2.8
C7 -0.775 -0.419 -1.642 0.037 -0.015 -0.064 -118.5 13.6 167.7 7.7
C8 0.157 -0.675 -0.680 0.005 0.114 -0.038 28.1 -64.1 24.8 4.1
C9 1.564 -1.030 -1.109 -0.003 0.022 -0.031 22.2 3.2 15.1 0.2
C10 2.333 0.253 -1.160 -0.007 0.037 0.054 34.2 -87.6 -31.3 2.6
C11 2.056 1.506 -0.905 -0.006 -0.008 0.031 -42.8 14.3 11.3 -0.2
C12 3.193 2.176 -1.307 -0.046 -0.083 -0.027 -7.9 217.6 42.4 9.4
C13 4.119 1.406 -1.726 -0.015 0.052 0.013 104.4 -97.3 -46.9 3.6
O14 3.641 0.106 -1.665 0.036 0.008 0.042 -29.7 10.5 9.0 0.3
C15 -0.203 -0.932 0.654 0.008 -0.046 -0.040 43.3 18.1 20.4 0.7
H16 -3.540 0.595 2.714 -0.005 0.012 -0.014 1.1 7.8 -5.9 -0.1
H17 -3.982 -1.070 2.613 -0.018 0.042 0.080 -26.2 -30.6 -31.1 1.7
H18 -3.348 -0.546 4.076 -0.040 -0.001 -0.008 6.9 10.0 -26.8 0.0
H19 -3.487 -0.093 0.424 0.001 -0.067 -0.034 20.8 -1.4 19.8 0.3
H20 -2.895 0.216 -1.972 -0.044 0.052 -0.057 31.0 -28.8 55.0 3.0
H21 -0.490 -0.358 -2.554 0.044 -0.040 0.066 30.6 12.2 -140.1 4.2
H22 2.096 -1.673 -0.353 0.033 0.031 0.003 -17.7 8.7 -14.8 0.2
H23 1.629 -1.568 -2.084 0.055 0.008 -0.048 -5.3 12.2 14.7 0.4
H24 1.114 1.889 -0.545 -0.024 -0.001 -0.010 4.8 1.6 -0.2 0.1
H25 3.351 3.377 -1.144 -0.040 0.057 0.052 -10.1 -74.9 -14.6 2.3
H26 5.193 1.417 -2.110 0.053 -0.012 -0.001 -45.2 12.9 17.3 1.3
H27 0.575 -1.194 1.450 0.064 -0.017 0.006 -27.2 5.8 -31.8 1.0

Sum of the work: 62.5 kcal/mol. Energy above the relaxed shape: 62.7 kcal/mol

CN(C)CC(=O)CS:

atom x y z dx dy dz Fx Fy Fz work
C1 -0.417 -0.719 -1.905 0.020 0.065 -0.007 -30.8 -96.2 45.1 3.6
N2 -0.241 0.001 -0.644 -0.026 -0.001 0.051 -53.6 -33.9 -41.4 0.3
C3 0.049 1.293 -1.042 0.016 -0.099 0.005 -88.5 153.9 46.1 8.2
C4 0.779 -0.513 0.145 -0.120 0.019 0.077 101.6 -76.0 -83.6 10.0
C5 0.771 0.054 1.453 -0.173 0.049 -0.034 195.0 26.3 114.0 18.2
O6 1.987 0.284 2.092 -0.012 0.079 0.047 -144.7 -25.7 -77.5 2.0
C7 -0.436 0.287 2.212 -0.061 0.046 0.021 -35.4 34.4 -47.2 -1.4
S8 -1.458 -1.151 2.241 -0.054 0.101 -0.011 4.8 -27.6 90.2 2.0
H9 -1.262 -0.379 -2.465 0.026 0.002 -0.022 -4.0 12.5 -7.4 0.0
H10 0.490 -0.735 -2.415 0.053 0.044 0.150 37.5 9.9 -35.0 1.4
H11 -0.604 -1.906 -1.756 0.052 -0.090 -0.131 4.2 61.2 4.3 2.9
H12 -0.948 1.771 -1.635 -0.112 -0.030 -0.077 60.9 -28.1 36.4 4.4
H13 0.178 2.067 -0.050 -0.031 0.085 0.098 -10.8 -48.1 -56.0 4.6
H14 0.884 1.599 -1.623 -0.026 0.099 0.077 29.4 -18.3 -19.9 2.1
H15 0.906 -1.696 0.122 0.128 -0.082 -0.029 -27.3 51.2 13.4 4.0
H16 1.792 -0.358 -0.528 -0.082 -0.021 -0.131 -32.3 5.1 50.0 2.0
H17 -0.169 0.528 3.197 -0.005 -0.001 -0.021 4.1 12.4 28.5 0.3
H18 -1.007 1.112 1.677 -0.070 0.081 -0.021 12.9 -16.9 22.5 1.4
H19 -1.810 -1.142 1.061 -0.039 0.051 0.095 -23.1 3.9 -82.5 3.4

Sum of the work: 69.4 kcal/mol. Energy above the relaxed shape: 75.7 kcal/mol

C[S@](=O)CCCCN:

atom x y z dx dy dz Fx Fy Fz work
C1 -2.478 1.738 0.275 -0.023 0.022 -0.009 28.4 -18.8 34.2 0.7
S2 -1.776 0.245 -0.370 -0.020 0.044 0.005 -7.8 -50.9 3.9 1.0
O3 -2.808 -0.878 -0.206 -0.017 -0.022 0.032 26.3 35.0 -4.1 0.7
C4 -0.555 -0.050 0.976 0.023 0.008 0.009 -46.2 -40.7 2.5 0.7
C5 0.201 -1.382 0.759 -0.003 -0.037 0.014 5.7 22.1 -5.3 0.5
C6 1.099 -1.366 -0.510 0.030 0.017 0.004 -49.1 -35.5 5.3 1.0
C7 2.160 -0.355 -0.587 -0.005 -0.027 0.007 16.6 55.1 8.2 0.8
N8 1.614 1.036 -0.924 -0.001 0.044 0.001 1.7 -46.8 27.1 1.0
H9 -1.695 2.478 0.304 -0.011 -0.006 -0.002 4.5 8.6 -2.4 0.0
H10 -2.816 1.518 1.286 0.032 -0.003 0.006 -6.3 3.5 -1.5 0.1
H11 -3.242 1.986 -0.382 0.018 -0.025 0.002 -33.5 14.7 -22.0 0.5
H12 -1.189 -0.109 1.886 -0.012 0.011 0.008 7.7 -0.3 -10.0 0.1
H13 0.059 0.787 1.020 -0.014 -0.027 0.031 29.3 31.8 0.2 0.6
H14 -0.524 -2.213 0.694 -0.021 -0.038 -0.020 8.6 9.3 3.3 0.3
H15 0.846 -1.494 1.651 0.004 0.011 0.032 -7.0 -5.9 -8.2 0.2
H16 0.422 -1.296 -1.395 -0.017 0.011 0.010 11.5 0.7 9.8 0.0
H17 1.535 -2.373 -0.569 -0.006 -0.006 -0.005 1.7 5.8 -1.6 0.0
H18 2.686 -0.227 0.387 0.020 0.022 0.013 -5.8 -6.5 -14.2 0.2
H19 2.875 -0.698 -1.331 -0.042 -0.039 -0.015 7.1 4.1 -1.6 0.2
H20 1.152 0.957 -1.800 -0.002 0.009 0.025 -7.6 3.2 -18.7 0.2
H21 2.372 1.671 -1.015 0.007 0.006 0.005 14.4 11.4 -4.8 -0.1

Sum of the work: 8.8 kcal/mol. Energy above the relaxed shape: 8.8 kcal/mol

C#CC[C@H](CO)CCCl:

atom x y z dx dy dz Fx Fy Fz work
C1 1.675 -2.107 2.155 -0.033 0.144 -0.061 282.1 -163.9 154.2 21.2
C2 0.772 -1.669 1.660 0.020 0.015 -0.089 -220.2 102.0 -106.7 -3.3
C3 -0.396 -0.995 1.107 -0.017 -0.021 -0.050 27.7 70.8 27.3 1.7
C4 -0.029 -0.190 -0.229 0.016 0.126 -0.040 -46.8 -194.4 2.1 12.7
C5 1.147 0.604 -0.059 0.029 -0.055 0.005 -57.6 114.6 -38.5 4.1
O6 0.717 1.727 0.809 -0.077 -0.062 0.069 1.5 4.5 -51.9 2.0
C7 -1.366 0.211 -0.715 -0.059 -0.141 0.013 142.2 262.2 23.6 22.5
C8 -1.083 1.168 -1.981 0.044 0.029 0.027 -132.6 -102.7 -7.9 4.5
Cl9 -0.339 0.194 -3.267 0.145 0.073 0.069 -1.8 -0.2 -12.4 0.6
H10 2.573 -2.756 2.674 0.035 0.006 0.040 -68.1 54.8 -40.9 1.8
H11 -0.751 -0.197 1.901 -0.023 0.012 0.046 18.0 -29.7 -33.2 1.1
H12 -1.254 -1.597 1.014 -0.045 0.072 -0.008 -17.2 -25.1 -11.4 0.5
H13 0.211 -1.050 -1.013 -0.060 0.046 -0.128 6.7 30.6 36.1 1.8
H14 1.935 0.112 0.382 -0.056 -0.028 0.050 42.8 -26.0 8.5 0.6
H15 1.261 1.058 -1.107 -0.124 0.014 -0.060 25.1 -9.8 39.3 2.8
H16 1.013 1.614 1.681 0.024 0.039 0.028 16.9 -10.7 35.2 -0.5
H17 -1.614 1.037 0.083 0.069 -0.020 0.063 -13.6 -34.7 -30.0 1.1
H18 -2.072 -0.400 -0.881 0.006 0.006 -0.003 -107.5 -112.3 -24.0 0.6
H19 -0.502 1.945 -1.866 -0.073 -0.016 0.018 72.4 86.2 29.8 3.1
H20 -2.089 1.579 -2.322 -0.014 0.047 0.039 29.9 -16.4 0.5 0.6

Sum of the work: 79.4 kcal/mol. Energy above the relaxed shape: 79.0 kcal/mol